Calculated geometry and vibrations (isolated molecules, Å, at the energy minimum)

O=C(O[C@@H]1CNC[C@H]2CCSCC[C@H]21)c1nccs1, C13H18N2O2S2:

37
O=C(O[C@@H]1CNC[C@H]2CCSCC[C@H]21)c1nccs1 C13H18N2O2S2
H -0.1750 2.9996 3.2850
H 4.6975 -3.2597 -3.9607
H -2.9224 0.3217 -0.8739
H -2.7417 0.5381 0.8615
O 2.8066 -1.1572 0.6107
C -1.2245 -1.6701 1.2027
C 2.5548 -3.0763 -3.4914
C 3.9040 -2.9708 -3.2935
N 1.7741 -2.6248 -2.4659
H 0.4321 3.1061 1.6480
H -1.6560 -1.3600 2.1562
H -0.4695 0.2980 -1.1321
C 2.0480 -1.5976 -0.2201
S 4.2235 -2.2793 -1.7696
O 0.7245 -1.6287 -0.1270
H 2.0873 -3.4774 -4.3763
H 1.0635 0.8348 0.5839
H 0.7898 -1.2831 1.9096
H -1.8201 -1.7304 -0.7249
C 0.0705 0.4882 0.8883
C -2.0615 3.1258 0.0482
C -0.9046 0.7975 -0.2596
N -2.1540 -1.3211 0.1400
S -1.9695 3.2651 1.8596
H -3.0525 2.7248 -0.1623
C -2.2593 0.1266 -0.0293
H -1.1264 0.7065 2.6944
H -0.0198 2.7461 -0.5233
C 0.1502 -1.0307 1.0635
H -2.0231 4.1330 -0.3644
C 2.5269 -2.1803 -1.4974
H 0.6104 0.8247 2.9127
C -0.9999 2.2790 -0.6412
H -1.2281 2.3371 -1.7090
C -0.3283 2.6337 2.2697
H -1.1123 -2.7531 1.2330
C -0.2150 1.1143 2.2549

Vibrational wavenumbers, cm⁻¹: 27, 30, 43, 68, 74, 106, 139, 171, 191, 220, 232, 259, 266, 280, 298, 334, 355, 396, 451, 455, 475, 489, 528, 540, 598, 619, 643, 666, 707, 717, 753, 760, 777, 782, 812, 841, 865, 873, 896, 901, 913, 917, 933, 963, 983, 1006, 1012, 1028, 1069, 1081, 1086, 1118, 1125, 1147, 1150, 1164, 1191, 1198, 1215, 1215, 1255, 1262, 1297, 1316, 1322, 1335, 1341, 1343, 1352, 1362, 1375, 1381, 1386, 1396, 1408, 1419, 1427, 1444, 1465, 1482, 1484, 1494, 1499, 1507, 1510, 1531, 1762, 3005, 3018, 3022, 3028, 3031, 3050, 3053, 3055, 3067, 3079, 3081, 3084, 3102, 3104, 3106, 3231, 3263, 3508
Zero-point energy: 191.8 kcal/mol
Entropy at 298.15 K (vibrations below 60 cm^-1 counted as 60): 558.1 J/(mol K)
Rotational constants (GHz): 0.702, 0.152, 0.148

C[Si](C)(C)CC(=O)C(=O)Cc1ccccc1, C13H18O2Si:

34
C[Si](C)(C)CC(=O)C(=O)Cc1ccccc1 C13H18O2Si
H 3.3999 -2.0845 0.3618
Si -2.8656 0.0355 -1.0000
C -0.2723 0.4655 -0.0206
H 4.5599 -2.1584 2.5411
C -4.3419 -0.9746 -0.4745
H 2.6551 -0.6324 -1.5287
H -1.4727 -1.1551 0.6563
H -1.9590 0.4707 1.2369
H -4.0790 -2.0283 -0.3741
H -2.9176 -0.6184 -3.3737
H 2.4933 2.0482 0.9737
C 0.7625 -0.5200 -0.6025
O 0.4392 -1.6602 -0.8472
C 4.1121 -1.2355 2.2012
O 0.0069 1.6481 0.0125
H 4.6969 -0.1218 3.9417
C 3.6091 1.0919 2.5437
C 2.8864 -0.0074 0.5178
C 3.4618 -1.1936 0.9735
H -1.3230 -0.0100 -2.9435
H -1.7902 -1.6420 -2.4730
H -2.4207 2.4383 -1.3553
C -3.3128 1.8340 -1.1856
C -1.5762 -0.1036 0.3928
H 2.1072 1.0321 -1.1873
C 4.1886 -0.0911 2.9884
C -2.1555 -0.6224 -2.5927
C 2.1591 0.0142 -0.8081
H -3.9894 1.9812 -2.0289
H 3.6636 1.9838 3.1516
H -4.7326 -0.6321 0.4844
C 2.9573 1.1332 1.3156
H -5.1458 -0.8989 -1.2080
H -3.8045 2.2135 -0.2891

Vibrational wavenumbers, cm⁻¹: 19, 21, 32, 35, 71, 86, 114, 150, 158, 164, 170, 185, 199, 213, 226, 249, 252, 329, 393, 410, 417, 475, 532, 544, 564, 602, 628, 657, 681, 688, 706, 710, 714, 734, 749, 773, 803, 833, 859, 861, 875, 882, 889, 931, 946, 991, 1007, 1019, 1031, 1051, 1100, 1126, 1134, 1173, 1200, 1204, 1222, 1291, 1293, 1296, 1299, 1319, 1337, 1366, 1442, 1456, 1459, 1460, 1468, 1470, 1471, 1477, 1489, 1532, 1633, 1650, 1734, 1760, 3028, 3028, 3029, 3062, 3080, 3106, 3111, 3113, 3115, 3116, 3123, 3135, 3145, 3175, 3183, 3192, 3200, 3209
Zero-point energy: 173.9 kcal/mol
Entropy at 298.15 K (vibrations below 60 cm^-1 counted as 60): 580.5 J/(mol K)
Rotational constants (GHz): 1.126, 0.217, 0.207

C=C/C=C(/C#N)C(=O)c1cccs1, C10H7NOS:

20
C=C/C=C(/C#N)C(=O)c1cccs1 C10H7NOS
H -1.6844 -2.2416 -1.1751
C 0.7833 -1.7559 -0.8907
C -1.5398 -1.4758 -0.4209
H 3.6698 2.3250 -1.1149
C 2.8846 2.6146 0.8813
S 1.6593 1.9355 1.8488
C 0.0918 -0.0616 0.8579
C 1.2221 0.8332 0.6009
C -3.9468 -1.3993 -0.1943
C -0.2628 -1.1033 -0.1634
H 3.4966 3.4117 1.2692
H -4.8541 -1.0042 0.2369
C -2.7432 -0.9380 0.1744
H -4.0440 -2.1860 -0.9308
C 2.9600 2.0329 -0.3576
O -0.5724 0.0468 1.8741
H 1.9007 0.4223 -1.4215
C 2.0035 1.0060 -0.5210
N 1.6255 -2.2941 -1.4779
H -2.6498 -0.1684 0.9245

Vibrational wavenumbers, cm⁻¹: 27, 45, 103, 129, 139, 162, 175, 208, 261, 328, 341, 427, 461, 490, 501, 572, 588, 614, 670, 693, 737, 768, 776, 868, 874, 916, 934, 945, 964, 993, 1029, 1087, 1101, 1125, 1228, 1274, 1279, 1320, 1372, 1390, 1451, 1459, 1558, 1609, 1664, 1698, 2266, 3150, 3159, 3223, 3225, 3240, 3251, 3251
Zero-point energy: 88.8 kcal/mol
Entropy at 298.15 K (vibrations below 60 cm^-1 counted as 60): 458.9 J/(mol K)
Rotational constants (GHz): 1.255, 0.452, 0.359

C=C/C=C(\C#N)C(=O)c1cccs1, C10H7NOS:

20
C=C/C=C(\C#N)C(=O)c1cccs1 C10H7NOS
H -2.5538 1.9777 -3.4841
C 0.6593 0.1490 1.6971
C 1.0593 -1.1622 1.8506
C -1.0018 0.8410 -1.6368
H 2.0042 -0.1948 4.9164
N 0.8786 -2.0341 -1.4241
C 0.0091 0.8652 0.5962
O -0.3686 2.0141 0.7538
C 0.3965 -1.0329 -1.0939
H 1.9911 -2.3692 3.4440
H -1.4287 1.7856 -1.3213
H -2.3312 0.6787 -4.7816
C 1.6311 -0.2861 3.9099
H 0.9603 -1.9183 1.0901
C -1.3044 0.3571 -2.9621
C 1.6167 -1.4094 3.1254
C -2.1075 1.0411 -3.7897
C -0.2137 0.2096 -0.7364
S 0.9661 1.0681 3.1226
H -0.8625 -0.5800 -3.2762

Vibrational wavenumbers, cm⁻¹: 15, 41, 104, 122, 146, 167, 192, 210, 265, 288, 360, 418, 458, 466, 539, 565, 577, 686, 688, 716, 738, 755, 768, 858, 871, 890, 937, 956, 975, 990, 1029, 1081, 1098, 1116, 1227, 1276, 1303, 1326, 1345, 1391, 1453, 1458, 1558, 1605, 1659, 1697, 2267, 3153, 3176, 3184, 3226, 3248, 3252, 3255
Zero-point energy: 88.8 kcal/mol
Entropy at 298.15 K (vibrations below 60 cm^-1 counted as 60): 457.9 J/(mol K)
Rotational constants (GHz): 1.652, 0.396, 0.322

CC(=O)c1cc(C)cc(-c2ccccc2)c1, C15H14O:

30
CC(=O)c1cc(C)cc(-c2ccccc2)c1 C15H14O
C -0.7133 1.5322 -0.1057
H -2.5219 3.3460 2.1272
C 0.9317 -1.7959 0.5949
C 0.3282 -2.3320 -3.1235
H 2.0503 -2.6294 3.7801
H -0.6580 -2.2332 -3.5757
H 1.0443 -1.8454 -3.7862
C -0.1534 0.1767 -0.2986
H -0.8699 4.5651 -1.6295
H 0.4359 -0.0489 1.7484
C 0.3579 -1.7099 -1.7557
H -1.6166 1.0812 1.7893
H 1.3163 -3.3770 -0.7855
H 0.5612 -1.7204 3.4377
C -1.7561 4.1068 0.2713
C 0.9044 -2.3834 -0.6719
C 1.5371 -2.5686 1.7230
O 1.9871 -3.6817 1.5385
H 0.5787 -3.3894 -3.0762
C 0.4037 -0.5214 0.7767
C -0.1676 -0.4315 -1.5527
C -1.0378 3.8042 -0.8804
C -1.4387 1.8471 1.0465
C -1.9561 3.1230 1.2336
H 2.1233 -0.9994 3.0715
C -0.5220 2.5276 -1.0675
H 0.0558 2.3059 -1.9546
H -0.6208 0.0910 -2.3866
H -2.1555 5.1000 0.4183
C 1.5719 -1.9391 3.0933

Vibrational wavenumbers, cm⁻¹: 27, 43, 50, 76, 87, 153, 172, 177, 220, 249, 286, 300, 367, 398, 413, 454, 474, 536, 549, 571, 603, 625, 640, 653, 710, 712, 774, 844, 860, 895, 905, 916, 935, 947, 986, 990, 1006, 1012, 1019, 1023, 1047, 1050, 1068, 1101, 1102, 1125, 1173, 1201, 1210, 1262, 1285, 1315, 1336, 1357, 1363, 1395, 1420, 1448, 1471, 1478, 1488, 1491, 1496, 1512, 1537, 1624, 1644, 1646, 1655, 1744, 3041, 3047, 3106, 3118, 3132, 3165, 3167, 3178, 3181, 3191, 3196, 3197, 3199, 3209
Zero-point energy: 154.1 kcal/mol
Entropy at 298.15 K (vibrations below 60 cm^-1 counted as 60): 505.6 J/(mol K)
Rotational constants (GHz): 0.882, 0.315, 0.240

CO[C@@H]1C[C@H](C)OC1=O, C6H10O3:

19
CO[C@@H]1C[C@H](C)OC1=O C6H10O3
H 1.1951 3.2134 0.3633
H -1.2995 -0.3569 0.9428
C 1.3163 2.5343 1.2122
H 1.2094 3.0938 2.1360
H -1.2951 -2.7566 0.3541
C 0.2478 0.7934 0.0464
C 1.3158 -0.3034 -0.0106
C -1.0308 -0.0096 -0.0559
O 2.4457 -0.2524 0.3779
O 0.2845 1.5578 1.2123
H 2.2992 2.0695 1.1705
C -1.3670 -2.4648 -0.6922
O 0.7851 -1.4076 -0.5827
H -0.9696 -3.2679 -1.3086
H 0.3845 1.4277 -0.8409
H -2.4168 -2.3183 -0.9440
C -0.6061 -1.1865 -0.9234
H -1.8646 0.5458 -0.4767
H -0.6339 -0.9118 -1.9805

Vibrational wavenumbers, cm⁻¹: 74, 116, 125, 183, 234, 260, 297, 317, 413, 477, 514, 598, 630, 715, 820, 888, 954, 972, 1008, 1052, 1099, 1148, 1157, 1185, 1191, 1215, 1224, 1252, 1298, 1328, 1370, 1399, 1404, 1430, 1480, 1494, 1496, 1500, 1507, 1527, 1849, 2975, 3013, 3041, 3048, 3066, 3107, 3129, 3137, 3141, 3157
Zero-point energy: 100.1 kcal/mol
Entropy at 298.15 K (vibrations below 60 cm^-1 counted as 60): 388.7 J/(mol K)
Rotational constants (GHz): 3.256, 1.174, 0.919